## Geometry (computed, gas phase, Å, at the energy minimum)

18
C5H9BO2S
O -1.510 1.639 -1.691
O -2.982 0.247 -2.856
H -2.030 2.297 -2.156
C -1.211 -0.835 -1.340
C -0.191 -0.650 -0.486
H -1.514 -1.853 -1.568
H 2.590 -1.746 1.622
H -3.228 -0.663 -3.018
C 1.371 -0.089 2.221
H 1.028 1.855 2.956
H 2.006 1.741 1.392
B -1.931 0.375 -1.986
S 0.683 -1.936 0.292
H 2.544 -0.419 0.459
C 1.952 -0.982 1.179
C 1.472 1.239 2.189
H 0.821 -0.575 3.018
H 0.129 0.354 -0.228
SMILES: C=CCS/C=C/B(O)O

18
C5H9BO2S
H 1.494 -2.078 1.445
O 0.518 3.001 -2.940
H -0.221 -1.175 3.070
H 0.267 -2.133 0.174
H -1.265 0.371 0.403
C 0.584 -1.608 1.072
C -0.397 1.523 -1.154
C -0.361 0.682 -0.108
C -1.719 -2.058 1.896
H -1.385 1.879 -1.428
H -2.001 -2.477 0.939
O 2.066 1.533 -1.977
H 1.298 3.237 -3.447
B 0.796 2.023 -2.032
H -2.471 -2.031 2.671
C -0.486 -1.601 2.111
H 2.166 0.835 -1.321
S 1.114 0.076 0.626
SMILES: C=CCS/C=C\B(O)O

19
C8H10S
C 2.872 3.155 -1.571
H 3.303 3.205 -0.572
H -1.871 -4.110 0.903
H -0.706 -0.781 3.066
C -0.285 0.558 -1.618
S 0.010 0.156 1.055
H 0.029 -2.809 1.713
H -2.089 -0.577 1.988
H 3.650 2.835 -2.262
C -0.716 -0.070 -0.509
H -0.789 0.363 -2.555
H 2.556 4.157 -1.856
C -1.060 -0.930 2.046
C -1.986 -3.076 1.192
C 1.745 2.230 -1.597
H -2.974 -2.641 1.110
C -0.955 -2.362 1.644
C 0.809 1.464 -1.619
H -1.543 -0.766 -0.558
SMILES: C=CCS/C=C\C#CC